# Electron affinities of radicals, computed (isolated molecules, 298.15 K, from a machine-learned potential, ±2 kJ/mol)

radical: anion | electron affinity (kJ/mol)
C=CC([S])OC(=O)CP(C)C: C=CC([S-])OC(=O)CP(C)C | 270.6
C=CC(S)OC(=O)[CH]P(C)C: C=CC(S)OC(=O)[CH-]P(C)C | 224.8